Isomers, computed (isolated molecules, 298.15 K, ±1 kJ/mol)

**C6H11ClO2S**

isomer: enthalpy above the lowest of these (kJ/mol)
CC(=O)CC[C@H](Cl)[S@](C)=O: 2
CC(=O)CC[C@H](Cl)[S@@](C)=O: 0

**C6H8F2OS**

C[C@H]1C[C@@H]2S[C@]2(C(F)F)O1: 0
C[C@H]1C[C@H]2S[C@@]2(C(F)F)O1: 9

**C6H5ClN4O2**

O/N=C\c1nnc(Cl)cc1/C=N/O: 10
O/N=C\c1cc(Cl)nnc1/C=N/O: 9
O/N=C/c1cc(Cl)nnc1/C=N/O: 0

**C8H13NO4**

COC(=O)[C@H]1C[C@H](NC(C)=O)CO1: 8
COC(=O)[C@H]1C[C@@H](NC(C)=O)CO1: 0

**C6H13B**

C=CCCB(C)C: 20
C=C(C)CB(C)C: 0
CBCC1CCC1: 84
C=C(C)CBCC: 60
C=C(C)BCCC: 57
CB(C)CC1CC1: 44

**C14H23NSi**

CN(/C=C\[Si](C)(C)C)CCc1ccccc1: 24
CN(/C=C/[Si](C)(C)C)CCc1ccccc1: 0